## Calculated reaction enthalpies from bond strengths (gas phase, 298.15 K, bond dissociation enthalpies in kcal/mol, machine-learned potential, ±0.5 kcal/mol)

CC(=O)CC(=O)C=CCF + N (ammonia) → CC(N)=O (acetamide) + CC(=O)C=CCF
Broken: C-C in CC(=O)CC(=O)C=CCF 76.8, N-H in N (ammonia) 107.2
Formed: C-N in CC(N)=O (acetamide) 98.0, C-H in CC(=O)C=CCF 95.8
ΔH = 184.0 - 193.8 = -9.8 kcal/mol